# Bond lengths and angles of C=C/C=C\C(F)F, calculated (isolated molecules, atoms numbered as in the SMILES, hydrogens last)

| bond | length (Å) |
| --- | --- |
| C1=C2 | 1.338 |
| C2-C3 | 1.454 |
| C3=C4 | 1.340 |
| C4-C5 | 1.485 |
| C5-F6 | 1.363 |
| C5-F7 | 1.363 |
| C1-H8 | 1.079 |
| C1-H9 | 1.082 |
| C2-H10 | 1.082 |
| C3-H11 | 1.084 |
| C4-H12 | 1.082 |
| C5-H13 | 1.086 |

| angle | value (degrees) |
| --- | --- |
| C1-C2-C3 | 122.0 |
| C2-C3-C4 | 127.1 |
| C3-C4-C5 | 125.2 |
| C4-C5-F6 | 109.8 |
| C4-C5-F7 | 109.8 |
| F6-C5-F7 | 106.3 |